Proton affinities, calculated (isolated molecules, 298.15 K, machine-learned potential, ±0.5 kcal/mol)

**O=NCCOc1ccccc1**

ion formed: atom; proton affinity (kcal/mol)
O=NCC[OH+]c1ccccc1: O; 191.9

**O=NCCc1ccncc1**

O=NCCc1cc[nH+]cc1: N; 223.6